A relaxed molecule: computed positions (Å); atoms in the order of the SMILES, hydrogens last

Fc1ccc(COC(=S)C[SiH3])cc1

atom x y z
F1 0.85 -0.18 -4.43
C2 0.85 -0.47 -3.12
C3 0.25 -1.64 -2.69
C4 0.26 -1.93 -1.33
C5 0.87 -1.07 -0.42
C6 0.89 -1.38 1.04
O7 0.34 -0.30 1.82
C8 -0.98 -0.18 1.91
S9 -2.08 -1.23 1.30
C10 -1.33 1.09 2.60
Si11 -1.39 2.53 1.37
C12 1.47 0.10 -0.89
C13 1.46 0.41 -2.24
H14 -0.22 -2.30 -3.41
H15 -0.23 -2.82 -0.97
H16 1.91 -1.47 1.41
H17 0.34 -2.30 1.26
H18 -0.58 1.32 3.36
H19 -2.31 1.00 3.06
H20 -0.07 2.67 0.72
H21 -2.42 2.27 0.35
H22 -1.71 3.76 2.11
H23 1.94 0.78 -0.19
H24 1.92 1.31 -2.63